Conformers (calculated, isolated molecules, atoms numbered as in the SMILES, hydrogens last, machine-learned potential, ±0.4 kJ/mol):

CS(=O)(=O)[C@@H]1CCC[C@@H]2[C@H](CO/C=N\O)CC[C@@H]21:

conformer	shape	relative energy (kJ/mol)
1	C1-S2-C5-C6 -71°; C9-C10-C11-O12 54°; C10-C11-O12-C13 78°; C11-O12-C13-N14 -167°; C13-N14-O15-H34 -179°; S2 on C5 equatorial; C10 on C9 equatorial; C17 on C18 axial	0.00
2	C1-S2-C5-C6 180°; C9-C10-C11-O12 57°; C10-C11-O12-C13 174°; C11-O12-C13-N14 172°; C13-N14-O15-H34 -180°; S2 on C5 equatorial; C10 on C9 equatorial; C17 on C18 axial	2.33
3	C1-S2-C5-C6 180°; C9-C10-C11-O12 56°; C10-C11-O12-C13 78°; C11-O12-C13-N14 -167°; C13-N14-O15-H34 -179°; S2 on C5 equatorial; C10 on C9 equatorial; C17 on C18 axial	2.61
4	C1-S2-C5-C6 50°; C9-C10-C11-O12 54°; C10-C11-O12-C13 78°; C11-O12-C13-N14 -167°; C13-N14-O15-H34 -180°; S2 on C5 equatorial; C10 on C9 equatorial; C17 on C18 axial	4.36
5	C1-S2-C5-C6 -70°; C9-C10-C11-O12 175°; C10-C11-O12-C13 173°; C11-O12-C13-N14 178°; C13-N14-O15-H34 180°; S2 on C5 equatorial; C10 on C9 equatorial; C17 on C18 axial	5.86

CS(=O)(=O)[C@@H]1CCC[C@@H]2CC[C@@H]2C1:

conformer	shape	relative energy (kJ/mol)
1	C1-S2-C5-C6 66°	0.00
2	C1-S2-C5-C6 69°	1.28
3	C1-S2-C5-C6 -63°	1.87
4	C1-S2-C5-C6 -59°	2.20
5	C1-S2-C5-C6 -56°	9.26

CS(=O)(=O)[C@@H]1CCC[C@@H]2CC[C@H]2C1:

conformer	shape	relative energy (kJ/mol)
1	C1-S2-C5-C6 -176°	0.00
2	C1-S2-C5-C6 60°	0.79
3	C1-S2-C5-C6 -68°	1.94
4	C1-S2-C5-C6 -55°	7.51

CS(=O)(=O)[C@@H]1CCC[C@H]2CC[C@@H]2C1:

conformer	shape	relative energy (kJ/mol)
1	C1-S2-C5-C6 -176°	0.00
2	C1-S2-C5-C6 59°	0.06
3	C1-S2-C5-C6 -66°	1.22
4	C1-S2-C5-C6 -58°	6.33

CS(=O)(=O)[C@@H]1CCC[C@H]2CC[C@H]2C1:

conformer	shape	relative energy (kJ/mol)
1	C1-S2-C5-C6 -64°	0.00
2	C1-S2-C5-C6 -174°	0.58
3	C1-S2-C5-C6 66°	1.67
4	C1-S2-C5-C6 -61°	3.46
5	C1-S2-C5-C6 -180°	3.54

CS(=O)(=O)[C@@H]1CCC[C@@H]2N[C@@H]3CCC[C@@H]3C[C@H]2NC1:

conformer	shape	relative energy (kJ/mol)
1	C1-S2-C5-C6 -57°; C8 on C9 equatorial; C12 on C11 equatorial; C14 on C15 axial; N18 on C17 equatorial	0.00
2	C1-S2-C5-C6 69°; C8 on C9 equatorial; C12 on C11 equatorial; C14 on C15 axial; N18 on C17 equatorial	0.10
3	C1-S2-C5-C6 -164°; C8 on C9 equatorial; C12 on C11 equatorial; C14 on C15 axial; N18 on C17 equatorial	2.11
4	C1-S2-C5-C6 -57°; C8 on C9 equatorial; C12 on C11 equatorial; C14 on C15 axial; N18 on C17 equatorial	3.72
5	C1-S2-C5-C6 -63°	7.24